**Bond dissociation enthalpies of C#CCC(C)(C)Cc1ccccc1 (calculated, gas phase, 298.15 K, ±0.6 kcal/mol)**

bond: radicals formed | bond dissociation enthalpy (kcal/mol)
C-C: C#CC[C](C)C + [CH2]c1ccccc1 | 77.2
C-C: C#C[CH2] + C[C](C)Cc1ccccc1 | 77.6
C-C: C#CC[C](C)Cc1ccccc1 + [CH3] | 88.7
C-H: C#C[CH]C(C)(C)Cc1ccccc1 + [H] | 90.7
C-H: C#CCC(C)(C)[CH]c1ccccc1 + [H] | 92.6
C-H: C#CCC([CH2])(C)Cc1ccccc1 + [H] | 102.4
C-C: C#CCC([CH2])(C)C + [c]1ccccc1 | 104.5
C-H: C#CCC(C)(C)Cc1[c]cccc1 + [H] | 112.3
C-H: C#CCC(C)(C)Cc1c[c]ccc1 + [H] | 112.4
C-H: C#CCC(C)(C)Cc1cc[c]cc1 + [H] | 112.8
C-C: [C]#C + [CH2]C(C)(C)Cc1ccccc1 | 127.3
C-H: [C]#CCC(C)(C)Cc1ccccc1 + [H] | 133.1